Effects of one substituent, calculated (gas phase, 298.15 K, ±2 kJ/mol)

Bond dissociation enthalpy:

substituent,molecule,product,bond dissociation enthalpy (kJ/mol)
2-furyl,COCC(F)Cc1ccco1,COC[CH]F + [CH2]c1ccco1,321.6
4-methylphenyl,COCC(F)Cc1ccc(C)cc1,COC[CH]F + [CH2]c1ccc(C)cc1,337.7
hydroxy,COCC(F)CO,COC[CH]F + [CH2]O,375.1
methyl,CCC(F)COC,[CH2]C + COC[CH]F,384.3
carboxymethyl,COCC(F)CCC(=O)O,COC[CH]F + [CH2]CC(=O)O,388.7
H,COCC(C)F,COC[CH]F + [CH3],389.0

Hydrolysis of the C(=O)-O bond with O:

substituent,molecule,product,reaction enthalpy (kJ/mol)
nitro,NC(O)C(=O)OC[N+](=O)[O-],NC(O)C(=O)O + O=[N+]([O-])CO,-8.9
fluoro,NC(O)C(=O)OCF,NC(O)C(=O)O + OCF,-7.5
methylsulfonyl,CS(=O)(=O)COC(=O)C(N)O,CS(=O)(=O)CO + NC(O)C(=O)O,-3.7
chloro,NC(O)C(=O)OCCl,NC(O)C(=O)O + OCCl,-3.7
bromo,NC(O)C(=O)OCBr,NC(O)C(=O)O + OCBr,-3.3
formyl,NC(O)C(=O)OCC=O,NC(O)C(=O)O + O=CCO,-2.6
acetyl,CC(=O)COC(=O)C(N)O,CC(=O)CO + NC(O)C(=O)O,-2.0
carboxy,NC(O)C(=O)OCC(=O)O,NC(O)C(=O)O + O=C(O)CO,-0.8
trifluoromethyl,NC(O)C(=O)OCC(F)(F)F,NC(O)C(=O)O + OCC(F)(F)F,0.7
acetamido,CC(=O)NCOC(=O)C(N)O,CC(=O)NCO + NC(O)C(=O)O,2.6
cyano,N#CCOC(=O)C(N)O,N#CCO + NC(O)C(=O)O,2.8
methoxy,COCOC(=O)C(N)O,COCO + NC(O)C(=O)O,2.8
methylthio,CSCOC(=O)C(N)O,CSCO + NC(O)C(=O)O,7.2
ethynyl,C#CCOC(=O)C(N)O,C#CCO + NC(O)C(=O)O,8.1
mercapto,NC(O)C(=O)OCS,NC(O)C(=O)O + OCS,8.1
hydroxy,NC(O)C(=O)OCO,NC(O)C(=O)O + OCO,9.0
aminomethyl,NCCOC(=O)C(N)O,NC(O)C(=O)O + NCCO,9.5
carbamoyl,NC(=O)COC(=O)C(N)O,NC(=O)CO + NC(O)C(=O)O,11.5
vinyl,C=CCOC(=O)C(N)O,C=CCO + NC(O)C(=O)O,12.6
hydroxymethyl,NC(O)C(=O)OCCO,NC(O)C(=O)O + OCCO,13.2
amino,NCOC(=O)C(N)O,NC(O)C(=O)O + NCO,14.4
benzyl,NC(O)C(=O)OCCc1ccccc1,NC(O)C(=O)O + OCCc1ccccc1,14.7
phenyl,NC(O)C(=O)OCc1ccccc1,NC(O)C(=O)O + OCc1ccccc1,15.1
cyclopropyl,NC(O)C(=O)OCC1CC1,NC(O)C(=O)O + OCC1CC1,15.3
H,COC(=O)C(N)O,CO + NC(O)C(=O)O,17.3
methyl,CCOC(=O)C(N)O,CCO + NC(O)C(=O)O,17.4
dimethylamino,CN(C)COC(=O)C(N)O,CN(C)CO + NC(O)C(=O)O,18.2
ethyl,CCCOC(=O)C(N)O,CCCO + NC(O)C(=O)O,18.5
tert-butyl,CC(C)(C)COC(=O)C(N)O,CC(C)(C)CO + NC(O)C(=O)O,18.9
isopropyl,CC(C)COC(=O)C(N)O,CC(C)CO + NC(O)C(=O)O,19.2